# Conformers, computed (gas phase, atoms numbered as in the SMILES, hydrogens last, ±0.1 kcal/mol)

## C=C(C)[C@@H]1C(=O)N[C@@H]1[SiH3]

conformer,shape,relative energy (kcal/mol)
1,C1-C2-C4-C5 4°,0.00
2,C1-C2-C4-C5 -167°,0.72

## C=C(C)[C@@H]1C(=O)N[C@H]1[SiH3]

conformer,shape,relative energy (kcal/mol)
1,C1-C2-C4-C5 -141°,0.00
2,C1-C2-C4-C5 -10°,0.24

## C=C(C)[C@@H]1C(=O)N[C@@H]1C(=C)C

conformer,shape,relative energy (kcal/mol)
1,C1-C2-C4-C5 -149°; N7-C8-C9-C10 0°,0.00
2,C1-C2-C4-C5 -8°; N7-C8-C9-C10 143°,0.46
3,C1-C2-C4-C5 -5°; N7-C8-C9-C10 -24°,0.96
4,C1-C2-C4-C5 159°; N7-C8-C9-C10 139°,1.98

## C=C(C)[C@@H]1C(=O)N[C@H]1C(=C)C

conformer,shape,relative energy (kcal/mol)
1,C1-C2-C4-C5 -10°; N7-C8-C9-C10 3°,0.00
2,C1-C2-C4-C5 116°; N7-C8-C9-C10 -137°,0.39
3,C1-C2-C4-C5 119°; N7-C8-C9-C10 130°,1.48

## C=C(C)[C@@H]1NC(=O)[C@H]1CC#N

conformer,shape,relative energy (kcal/mol)
1,C1-C2-C4-N5 1°; C6-C8-C9-C10 58°,0.00
2,C1-C2-C4-N5 -142°; C6-C8-C9-C10 167°,0.13
3,C1-C2-C4-N5 -141°; C6-C8-C9-C10 55°,0.22
4,C1-C2-C4-N5 -140°; C6-C8-C9-C10 -80°,2.24

## C=C(C)[C@@H]1NC(=O)[C@@H]1CN

conformer,shape,relative energy (kcal/mol)
1,C1-C2-C4-N5 5°; C6-C8-C9-N10 67°; C8-C9-N10-H21 -53°,0.00
2,C1-C2-C4-N5 9°; C6-C8-C9-N10 176°; C8-C9-N10-H21 174°,0.00
3,C1-C2-C4-N5 16°; C6-C8-C9-N10 -174°; C8-C9-N10-H21 84°,0.65